## Cactus cut from silver, Ag42, calculated

Root-mean-square spreads of the atoms along three axes (Å): as cut 4.6 × 3.2 × 1.0, relaxed 3.0 × 2.5 × 1.8

Energy released: 10.4 eV, error not measured

As cut (Å):
Ag (-6.08, -2.04, 8.14); Ag (-6.07, -2.04, 12.16); Ag (-6.06, -0.00, 10.16); Ag (-6.06, 0.05, 14.21); Ag (-4.08, -2.03, 6.12); Ag (-4.04, -2.05, 10.17); Ag (-4.08, -2.04, 14.21); Ag (-4.05, -0.01, 8.12); Ag (-4.06, -0.00, 12.16); Ag (-2.02, -2.02, -0.00); Ag (-2.02, -2.04, 4.09); Ag (-2.02, -2.01, 8.14); Ag (-2.02, -2.06, 12.15); Ag (-2.04, 0.02, 2.03); Ag (-2.05, -0.00, 6.08); Ag (-2.03, -0.01, 10.17); Ag (-2.02, -0.02, 14.19); Ag (-0.01, -2.04, -2.02); Ag (0.02, -2.01, 2.01); Ag (0.01, -2.02, 6.04); Ag (-0.04, -2.01, 10.15); Ag (0.00, -2.01, 14.20); Ag (0.02, 0.02, 0.01); Ag (-0.00, 0.02, 4.05); Ag (0.05, 0.00, 8.11); Ag (0.02, 0.02, 12.20); Ag (2.04, -2.04, -0.01); Ag (2.07, -2.00, 4.06); Ag (2.07, -2.04, 8.10); Ag (1.99, -2.03, 12.14); Ag (1.97, -0.02, 2.03); Ag (2.02, 0.00, 6.06); Ag (2.02, -0.02, 10.14); Ag (2.03, 0.00, 14.23); Ag (4.06, -2.01, 6.09); Ag (4.05, -2.04, 10.16); Ag (4.07, -0.04, 4.06); Ag (4.08, 0.01, 8.12); Ag (6.08, -2.01, 4.02); Ag (6.11, -2.05, 8.12); Ag (6.13, 0.03, 6.03); Ag (6.08, -0.01, 10.15)

Relaxed (Å):
Ag -4.69 -2.29 6.56
Ag -3.96 -3.43 8.99
Ag -5.36 -0.89 8.92
Ag -5.04 -2.11 11.39
Ag -3.90 0.26 6.15
Ag -2.73 -0.99 8.39
Ag -2.39 -2.43 10.99
Ag -3.96 1.55 8.58
Ag -3.49 0.14 10.92
Ag -2.80 -1.70 4.32
Ag -1.05 -0.74 6.22
Ag -2.18 -3.31 6.75
Ag -1.11 -4.04 9.21
Ag -2.16 1.14 4.24
Ag -1.75 1.94 6.85
Ag -1.35 1.21 9.51
Ag -2.98 -1.16 13.27
Ag -1.19 -2.71 2.05
Ag -0.44 -3.17 4.58
Ag 0.57 -3.24 7.14
Ag -0.18 -1.41 9.27
Ag 0.14 -3.06 11.67
Ag -0.27 -0.54 3.33
Ag 0.57 1.46 5.02
Ag 0.69 0.86 7.64
Ag -0.70 -0.32 11.78
Ag 1.64 -2.39 2.80
Ag 2.21 -3.96 4.95
Ag 2.34 -1.20 8.21
Ag 1.80 -3.67 9.54
Ag 2.55 0.19 3.44
Ag 1.53 -1.25 5.52
Ag 1.30 1.15 10.29
Ag 2.14 -1.30 11.07
Ag 3.54 -3.42 7.25
Ag 3.98 0.41 9.68
Ag 4.06 -1.77 4.86
Ag 2.79 2.47 8.29
Ag 5.02 -1.00 7.37
Ag 4.33 -2.41 9.74
Ag 3.24 0.81 6.12
Ag 5.38 1.70 7.64

---

## Six-legged bug cut from calcium oxide, Ca17O17

Root-mean-square spreads of the atoms along three axes (Å): as cut 3.9 × 3.0 × 1.5, relaxed 3.0 × 2.1 × 1.5

Energy released: 47.0 eV, ±2%

As cut (Å):
O -7.05 -2.37 -2.33
Ca -7.07 -2.34 -0.00
O -4.74 -2.33 0.01
Ca -4.74 -0.02 0.01
O -4.72 2.33 -0.00
Ca -2.34 -2.35 0.02
Ca -2.36 -0.04 -2.34
O -2.34 -0.04 -0.00
Ca -2.34 2.35 0.03
O -2.37 4.67 0.00
O -2.36 7.03 -2.32
Ca -0.03 -4.71 0.04
O 0.03 -4.71 2.31
O -0.00 -2.35 0.02
O -0.03 -0.02 -2.34
Ca -0.00 -0.02 0.00
Ca 0.03 2.36 -2.36
O 0.01 2.36 -0.01
Ca 0.02 4.70 -0.00
Ca -0.01 7.02 -2.35
O -0.02 7.03 -0.01
Ca 2.36 -2.33 0.03
O 2.34 0.01 -0.03
Ca 2.35 2.35 0.01
O 2.35 2.35 2.38
Ca 4.68 -2.33 -2.33
O 4.70 -2.38 -0.04
Ca 4.71 0.00 0.01
O 4.70 2.34 -0.04
Ca 4.71 2.37 2.34
Ca 4.71 4.74 -4.72
O 4.67 4.71 -2.35
Ca 4.69 4.72 0.03
O 7.02 4.69 -4.73

Relaxed (Å):
O -4.75 -0.48 -1.36
Ca -4.22 -2.42 -2.04
O -3.91 -2.96 0.03
Ca -4.38 -0.97 0.68
O -2.61 2.62 -1.25
Ca -1.77 -2.46 -0.11
Ca -2.74 0.43 -1.64
O -2.25 -0.35 0.54
Ca -2.16 3.70 0.40
O -0.70 5.16 -0.71
O 1.44 3.63 -2.70
Ca 0.08 -1.43 -2.52
O -2.11 -1.86 -2.27
O 0.39 -1.92 -0.32
O -0.16 0.79 -1.98
Ca -0.11 0.37 0.32
Ca -0.52 2.96 -1.73
O -0.07 2.78 0.85
Ca 0.66 4.96 1.05
Ca 1.02 5.65 -1.96
O 2.48 5.39 -0.34
Ca 2.26 -1.90 0.69
O 2.04 0.21 1.34
Ca 1.87 2.32 2.06
O 2.06 4.47 2.64
Ca 3.81 -0.92 -2.55
O 4.00 -1.45 -0.47
Ca 3.94 0.67 0.18
O 3.77 2.84 0.77
Ca 3.73 4.88 1.47
Ca 1.68 1.27 -3.22
O 3.59 1.27 -1.99
Ca 3.22 3.38 -1.35
O 1.96 -0.86 -3.58

---

## Six-legged bug cut from diamond, C54H60, heated, 1.5 ps at each temperature

| temperature (K) | bonds left from before heating | pieces | outcome |
| --- | --- | --- | --- |
| 300 | 100% | 1 | holds its shape |
| 700 | 100% | 1 | holds its shape |
| 1100 | 100% | 1 | holds its shape |
| 1600 | 100% | 1 | holds its shape |
| 2200 | 100% | 1 | holds its shape |